## Electron affinities of radicals (calculated, gas phase, 298.15 K, ±3 kJ/mol)

| radical | anion | electron affinity (kJ/mol) |
| --- | --- | --- |
| [CH2]C(=O)Nc1ccc2cccc(C)c2c1 | [CH2-]C(=O)Nc1ccc2cccc(C)c2c1 | 195.8 |
| [CH2]C(=O)Nc1ccc2cccc(C3CC3)c2c1 | [CH2-]C(=O)Nc1ccc2cccc(C3CC3)c2c1 | 198.6 |
| [CH2]C(=O)Nc1ccc2cccc(C(C)(C)C)c2c1 | [CH2-]C(=O)Nc1ccc2cccc(C(C)(C)C)c2c1 | 199.5 |
| [CH2]C(=O)Nc1ccc2cccc(C(=O)O)c2c1 | [CH2-]C(=O)Nc1ccc2cccc(C(=O)O)c2c1 | 209.1 |
| [CH2]C(=O)Nc1ccc2cccc(C(C)=O)c2c1 | [CH2-]C(=O)Nc1ccc2cccc(C(C)=O)c2c1 | 210.9 |
| [CH2]C(=O)Nc1ccc2cccc(C(N)=O)c2c1 | [CH2-]C(=O)Nc1ccc2cccc(C(N)=O)c2c1 | 211.4 |
| [CH2]C(=O)Nc1ccc2cccc(C(F)(F)F)c2c1 | [CH2-]C(=O)Nc1ccc2cccc(C(F)(F)F)c2c1 | 216.9 |
| [CH2]C(=O)Oc1ccc2cccc(C=C)c2c1 | C=Cc1cccc2ccc(OC([CH2-])=O)cc12 | 223.0 |
| [CH2]C(=O)c1cccc2ccc(NC(C)=O)cc12 | [CH2-]C(=O)c1cccc2ccc(NC(C)=O)cc12 | 229.0 |
| [CH2]S(=O)(=O)c1ccc2cccc(C=C)c2c1 | C=Cc1cccc2ccc(S([CH2-])(=O)=O)cc12 | 239.0 |
| C=Cc1cccc2ccc([S])cc12 | C=Cc1cccc2ccc([S-])cc12 | 245.3 |
| CC(=O)[N]c1ccc2cccc(C3CC3)c2c1 | CC(=O)[N-]c1ccc2cccc(C3CC3)c2c1 | 264.2 |
| CC(=O)[N]c1ccc2cccc(C)c2c1 | CC(=O)[N-]c1ccc2cccc(C)c2c1 | 264.5 |
| CC(=O)[N]c1ccc2cccc(C(C)(C)C)c2c1 | CC(=O)[N-]c1ccc2cccc(C(C)(C)C)c2c1 | 270.1 |
| CC(=O)[N]c1ccc2cccc(C(F)(F)F)c2c1 | CC(=O)[N-]c1ccc2cccc(C(F)(F)F)c2c1 | 285.6 |
| CC(=O)[N]c1ccc2cccc(C(=O)O)c2c1 | CC(=O)[N-]c1ccc2cccc(C(=O)O)c2c1 | 288.1 |
| CC(=O)[N]c1ccc2cccc(C(C)=O)c2c1 | CC(=O)[N-]c1ccc2cccc(C(C)=O)c2c1 | 288.7 |
| CC(=O)[N]c1ccc2cccc(C(N)=O)c2c1 | CC(=O)[N-]c1ccc2cccc(C(N)=O)c2c1 | 296.0 |
| CC(=O)Nc1ccc2cccc(C([NH])=O)c2c1 | CC(=O)Nc1ccc2cccc(C([NH-])=O)c2c1 | 314.5 |
| CC(=O)Nc1ccc2cccc(C([O])=O)c2c1 | CC(=O)Nc1ccc2cccc(C(=O)[O-])c2c1 | 367.7 |